## Electron affinities of radicals (computed, gas phase, 298.15 K, from a machine-learned potential, ±0.02 eV)

radical: anion; electron affinity (eV)
COC(=O)c1cccc(C(=O)[N]CC(C)=O)c1: COC(=O)c1cccc(C(=O)[N-]CC(C)=O)c1; 3.472
COC(=O)c1cccc(C(=O)N[CH]C(C)=O)c1: COC(=O)c1cccc(C(=O)N[CH-]C(C)=O)c1; 2.078
[CH2]C(=O)CNC(=O)c1cccc(C(=O)OC)c1: [CH2-]C(=O)CNC(=O)c1cccc(C(=O)OC)c1; 2.540
C=C[CH]C(=O)C=CC: C=C[CH-]C(=O)C=CC; 1.864
C=CC=NC([O])=O: C=CC=NC(=O)[O-]; 3.621
[C]#CC(N)C(=O)OCBr: [C-]#CC(N)C(=O)OCBr; 3.530
C#C[C](N)C(=O)OCBr: C#C[C-](N)C(=O)OCBr; 1.855
C#CC([NH])C(=O)OCBr: C#CC([NH-])C(=O)OCBr; 1.952
O=C([CH]n1ncnn1)c1ncncn1: O=C([CH-]n1ncnn1)c1ncncn1; 3.025
[C]#Cc1ccc2ccc(C=C)nc2c1: [C-]#Cc1ccc2ccc(C=C)nc2c1; 3.383
[O]NC1CCCSC1: [O-]NC1CCCSC1; 0.704
O[N]C1CCCSC1: O[N-]C1CCCSC1; 0.653